## Geometry and vibrations (calculated, gas phase, Å, at the energy minimum)

### O=C(O)CN[C@@H](CF)C(=O)O, C5H8FNO4

19
O=C(O)CN[C@@H](CF)C(=O)O
O 1.5794 1.2975 -1.5443
H 1.4366 -1.3097 0.0490
H 3.6221 0.4181 -2.0220
C 0.9944 -0.9640 -0.8939
H -0.6197 0.1293 3.4887
C -0.5412 -0.2849 1.6683
H 1.0623 -1.7979 -1.5903
O -0.3273 -1.4505 1.8669
F -2.9879 -0.0927 0.2266
H 0.0253 1.2017 0.2498
H -2.2868 1.6658 0.9047
C -2.0607 0.9385 0.1288
C -0.6706 0.3625 0.2955
H -2.1509 1.3785 -0.8606
O 3.1018 -0.3369 -1.7201
H -0.9730 -1.3644 -0.6935
N -0.3867 -0.5464 -0.7901
C 1.8772 0.1396 -1.4213
O -0.6944 0.6158 2.6577

Harmonic vibrations (cm^-1): 44, 47, 68, 91, 100, 167, 205, 285, 297, 347, 462, 488, 520, 545, 598, 638, 643, 672, 756, 781, 859, 880, 946, 1016, 1060, 1105, 1126, 1160, 1167, 1226, 1266, 1287, 1313, 1325, 1346, 1387, 1422, 1437, 1484, 1508, 1530, 1817, 1827, 3000, 3084, 3092, 3109, 3155, 3551, 3767, 3773
Zero-point energy: 381 kJ/mol
Entropy at 298.15 K (vibrations below 60 cm^-1 counted as 60): 445.2 J/(mol K)
Rotational constants (GHz): 1.743, 0.640, 0.574

### N#CCc1cc([C@@H](S)C=O)ccn1, C9H8N2OS

21
N#CCc1cc([C@@H](S)C=O)ccn1
H -0.9497 0.0825 1.0431
C -2.4021 1.5411 -0.8115
H -2.9586 1.2195 -1.6910
O 1.4889 -3.4083 1.1629
H 1.3611 1.0986 -3.1277
N -3.6597 0.7714 1.3487
H 2.6220 -1.1957 0.7471
C -0.4038 0.2731 0.1289
C 1.5514 0.1089 -1.2295
C 0.8771 0.8495 -2.1928
S 1.4794 -0.1587 2.6151
H -2.3672 2.6301 -0.8409
C 0.8940 -2.3622 1.1782
C 1.5820 -1.0210 1.0110
H 2.0987 -1.1166 3.3166
C -0.9931 0.9984 -0.8989
H -0.1956 -2.3101 1.3441
C -3.1189 1.1211 0.3891
N -0.3715 1.2907 -2.0449
H 2.5633 -0.2252 -1.4098
C 0.9022 -0.1872 -0.0378

Harmonic vibrations (cm^-1): 22, 45, 62, 83, 103, 162, 193, 254, 261, 291, 325, 348, 370, 436, 448, 457, 581, 614, 637, 749, 766, 788, 851, 904, 910, 961, 964, 988, 995, 1011, 1028, 1070, 1126, 1183, 1215, 1231, 1241, 1258, 1299, 1341, 1356, 1409, 1444, 1466, 1515, 1612, 1649, 1776, 2303, 2696, 2956, 3071, 3113, 3114, 3181, 3192, 3203
Zero-point energy: 399 kJ/mol
Entropy at 298.15 K (vibrations below 60 cm^-1 counted as 60): 473.4 J/(mol K)
Rotational constants (GHz): 0.905, 0.485, 0.385

### CNC[C@@H]1CC[C@@H](S(=O)(=O)c2ccc(C)cc2)[C@H]1N(O)CBr, C15H23BrN2O3S

45
CNC[C@@H]1CC[C@@H](S(=O)(=O)c2ccc(C)cc2)[C@H]1N(O)CBr
O -0.5693 2.3135 -1.7307
H 1.1198 -2.0540 1.4171
O 1.0073 1.8199 0.1364
H 4.8142 -4.2048 0.6877
H -1.0219 -1.8871 0.3308
C -1.5223 2.0723 0.6481
H -4.8780 4.2331 3.2552
C 0.5940 -0.8033 -1.5556
C 1.6654 -1.1737 -0.5041
N 3.3436 -2.7975 0.2167
C -2.1979 2.5915 2.8872
C -0.5472 -0.1350 -0.7652
H 1.3158 -0.3090 1.4605
C 2.2968 -2.5351 -0.7582
C -2.8241 2.2703 0.1948
H 2.4398 -0.4027 -0.5256
N 1.0901 0.0483 -2.6285
H -4.8224 2.7807 0.7606
Br 1.7823 -2.1291 -4.4144
H 3.0052 -0.6811 -2.7613
H 3.2740 -4.8793 0.1638
C -1.1995 2.2309 1.9893
H -5.4731 2.5798 3.3055
C -4.5843 3.1974 3.4264
C -0.5403 -0.9298 0.5391
H -0.1780 2.0876 2.3121
H 1.5289 -3.3079 -0.6416
O 0.0196 0.3451 -3.5147
S -0.2633 1.6247 -0.4990
H 4.0341 -2.0590 0.1603
H -4.2423 3.1097 4.4550
H -3.0499 2.1697 -0.8576
H -0.2561 1.2210 -3.1980
H 2.6578 -2.6193 -1.7912
H 0.1679 -1.7186 -1.9899
H -1.4960 -0.1729 -1.2993
C -3.5103 2.7879 2.4605
C 3.9923 -4.0794 -0.0138
H -1.9528 2.7245 3.9324
H 4.3789 -4.1963 -1.0340
C 2.1601 -0.4359 -3.3920
C 0.9422 -1.1357 0.8618
C -3.8090 2.6218 1.1049
H 2.4114 0.2702 -4.1707
H -1.1037 -0.4535 1.3392

Harmonic vibrations (cm^-1): 12, 23, 32, 36, 49, 64, 75, 88, 100, 108, 142, 158, 171, 175, 207, 213, 248, 252, 290, 303, 315, 322, 336, 357, 375, 410, 414, 437, 453, 471, 513, 528, 534, 561, 615, 627, 634, 638, 642, 712, 731, 770, 797, 819, 827, 834, 858, 877, 896, 908, 940, 972, 977, 980, 995, 1003, 1011, 1035, 1038, 1066, 1074, 1089, 1101, 1111, 1120, 1129, 1144, 1156, 1167, 1181, 1192, 1202, 1221, 1238, 1241, 1245, 1267, 1279, 1289, 1295, 1324, 1331, 1333, 1334, 1348, 1351, 1358, 1372, 1376, 1413, 1419, 1430, 1461, 1466, 1484, 1490, 1495, 1496, 1501, 1502, 1510, 1523, 1529, 1534, 1621, 1650, 2977, 2979, 2987, 3024, 3044, 3050, 3050, 3076, 3084, 3099, 3112, 3113, 3124, 3134, 3135, 3138, 3180, 3183, 3203, 3206, 3222, 3510, 3634
Zero-point energy: 985 kJ/mol
Entropy at 298.15 K (vibrations below 60 cm^-1 counted as 60): 669.9 J/(mol K)
Rotational constants (GHz): 0.411, 0.107, 0.092